**Calculated reaction enthalpies from bond strengths (isolated molecules, 298.15 K, bond dissociation enthalpies in kJ/mol, ±3 kJ/mol)**

Cc1cccc2ccc(C3CC3)cc12 + F → Cc1cccc2ccc(F)cc12 + C1CC1
Broken: C-C in Cc1cccc2ccc(C3CC3)cc12 472.1, F-H in F 570.3
Formed: C-F in Cc1cccc2ccc(F)cc12 529.8, C-H in C1CC1 454.7
ΔH = 1042.4 - 984.5 = 57.9 kJ/mol